Bond dissociation enthalpies (computed, gas phase, 298.15 K, from a machine-learned potential, ±0.4 kcal/mol)

**C#CCC(=C)C=C**

bond,radicals formed,bond dissociation enthalpy (kcal/mol)
C-C,C#C[CH2] + C=[C]C=C,80.4
C-H,C#C[CH]C(=C)C=C + [H] (hydrogen atom),81.6
C-H,C#CCC(=C)[C]=C + [H] (hydrogen atom),103.2
C-H,[CH]=CC(=C)CC#C + [H] (hydrogen atom),110.9
C-H,[CH]=C(C=C)CC#C + [H] (hydrogen atom),112.9
C-C,[C]#C + [CH2]C(=C)C=C,113.3
C-C,C#CC[C]=C + [CH]=C (vinyl radical),114.4
C-H,[C]#CCC(=C)C=C + [H] (hydrogen atom),133.5

**CCOc1ncns1**

bond,radicals formed,bond dissociation enthalpy (kcal/mol)
C-O,[CH2]C (ethyl radical) + [O]c1ncns1,68.8
C-C,[CH3] (methyl radical) + [CH2]Oc1ncns1,91.4
C-H,C[CH]Oc1ncns1 + [H] (hydrogen atom),98.4
C-H,[CH2]COc1ncns1 + [H] (hydrogen atom),103.1
C-O,CC[O] + [c]1ncns1,106.8
C-H,CCOc1n[c]ns1 + [H] (hydrogen atom),112.5